**Conformers, calculated (isolated molecules, atoms numbered as in the SMILES, hydrogens last, from a machine-learned potential, ±0.4 kJ/mol)**

O=C(O[C@@H]1c2nccnc2[C@@H]2CCCC[C@H]12)n1cncn1

{"conformer": "1", "shape": "O1-C2-O3-C4 -1°; C2-O3-C4-C5 -108°; O1-C2-N17-C18 3°; C10 on C11 equatorial; C4 on C16 axial", "energy_above_the_lowest_kj_per_mol": 0.0}
{"conformer": "2", "shape": "O1-C2-O3-C4 2°; C2-O3-C4-C5 -165°; O1-C2-N17-C18 4°; C10 on C11 axial; C4 on C16 equatorial", "energy_above_the_lowest_kj_per_mol": 0.6}
{"conformer": "3", "shape": "O1-C2-O3-C4 -1°; C2-O3-C4-C5 -170°; O1-C2-N17-C18 177°; C10 on C11 axial; C4 on C16 equatorial", "energy_above_the_lowest_kj_per_mol": 0.8}
{"conformer": "4", "shape": "O1-C2-O3-C4 4°; C2-O3-C4-C5 -152°; O1-C2-N17-C18 3°", "energy_above_the_lowest_kj_per_mol": 10.3}

O=C(O[C@@H]1c2nccnc2[C@H]2CCCC[C@@H]21)n1cncn1

{"conformer": "1", "shape": "O1-C2-O3-C4 5°; C2-O3-C4-C5 -156°; O1-C2-N17-C18 3°; C10 on C11 equatorial; C4 on C16 equatorial", "energy_above_the_lowest_kj_per_mol": 0.0}
{"conformer": "2", "shape": "O1-C2-O3-C4 1°; C2-O3-C4-C5 -159°; O1-C2-N17-C18 179°; C10 on C11 equatorial; C4 on C16 equatorial", "energy_above_the_lowest_kj_per_mol": 4.0}
{"conformer": "3", "shape": "O1-C2-O3-C4 1°; C2-O3-C4-C5 45°; O1-C2-N17-C18 -2°; C10 on C11 equatorial; C4 on C16 equatorial", "energy_above_the_lowest_kj_per_mol": 12.5}

COC(=O)c1ccnc(C(=O)O)c1

{"conformer": "1", "shape": "C1-O2-C3-O4 0°; O2-C3-C5-C6 -180°; N8-C9-C10-O11 180°; C9-C10-O12-H19 0°; hydrogen bond O12-H···N8 1.99 Å", "energy_above_the_lowest_kj_per_mol": 0.0}
{"conformer": "2", "shape": "C1-O2-C3-O4 0°; O2-C3-C5-C6 1°; N8-C9-C10-O11 -180°; C9-C10-O12-H19 0°; hydrogen bond O12-H···N8 1.99 Å", "energy_above_the_lowest_kj_per_mol": 2.4}

CC[C@@](O)(C#N)NC(C)=O

{"conformer": "1", "shape": "C1-C2-C3-O4 -60°; C2-C3-O4-H16 -174°; C2-C3-N7-C8 172°; C3-N7-C8-C9 176°; hydrogen bond O4-H···O10 1.96 Å", "energy_above_the_lowest_kj_per_mol": 0.0}
{"conformer": "2", "shape": "C1-C2-C3-O4 58°; C2-C3-O4-H16 -174°; C2-C3-N7-C8 172°; C3-N7-C8-C9 175°; hydrogen bond O4-H···O10 1.94 Å", "energy_above_the_lowest_kj_per_mol": 3.0}
{"conformer": "3", "shape": "C1-C2-C3-O4 -177°; C2-C3-O4-H16 -68°; C2-C3-N7-C8 75°; C3-N7-C8-C9 175°; hydrogen bond O4-H···O10 1.99 Å", "energy_above_the_lowest_kj_per_mol": 8.0}
{"conformer": "4", "shape": "C1-C2-C3-O4 -57°; C2-C3-O4-H16 -69°; C2-C3-N7-C8 77°; C3-N7-C8-C9 176°; hydrogen bond O4-H···O10 1.95 Å", "energy_above_the_lowest_kj_per_mol": 8.2}
{"conformer": "5", "shape": "C1-C2-C3-O4 62°; C2-C3-O4-H16 -85°; C2-C3-N7-C8 94°; C3-N7-C8-C9 175°; hydrogen bond O4-H···O10 1.81 Å", "energy_above_the_lowest_kj_per_mol": 15.3}

O=C(Nc1ccc2nn[nH]c2c1)Nc1cnon1

{"conformer": "1", "shape": "O1-C2-N3-C4 0°; C2-N3-C4-C5 180°; O1-C2-N13-C14 179°; C2-N13-C14-C15 -179°; hydrogen bond N3-H···N18 1.93 Å", "energy_above_the_lowest_kj_per_mol": 0.0}
{"conformer": "2", "shape": "O1-C2-N3-C4 0°; C2-N3-C4-C5 0°; O1-C2-N13-C14 180°; C2-N13-C14-C15 -179°; hydrogen bond N3-H···N18 1.93 Å", "energy_above_the_lowest_kj_per_mol": 7.2}
{"conformer": "3", "shape": "O1-C2-N3-C4 -1°; C2-N3-C4-C5 -180°; O1-C2-N13-C14 -1°; C2-N13-C14-C15 1°", "energy_above_the_lowest_kj_per_mol": 8.0}
{"conformer": "4", "shape": "O1-C2-N3-C4 179°; C2-N3-C4-C5 -127°; O1-C2-N13-C14 0°; C2-N13-C14-C15 4°", "energy_above_the_lowest_kj_per_mol": 11.9}
{"conformer": "5", "shape": "O1-C2-N3-C4 0°; C2-N3-C4-C5 0°; O1-C2-N13-C14 0°; C2-N13-C14-C15 0°", "energy_above_the_lowest_kj_per_mol": 16.4}

CC(C)(C)[C@@H]1CC[C@H](C(N)=O)[C@@H](CNc2ccco2)C1

{"conformer": "1", "shape": "C1-C2-C5-C6 63°; C7-C8-C9-N10 55°; C8-C9-N10-H36 171°; C8-C12-C13-N14 -63°; C12-C13-N14-C15 175°; C2 on C5 equatorial; C9 on C8 axial; C13 on C12 axial", "energy_above_the_lowest_kj_per_mol": 0.0}
{"conformer": "2", "shape": "C1-C2-C5-C6 -167°; C7-C8-C9-N10 89°; C8-C9-N10-H36 22°; C8-C12-C13-N14 -53°; C12-C13-N14-C15 179°", "energy_above_the_lowest_kj_per_mol": 2.7}
{"conformer": "3", "shape": "C1-C2-C5-C6 -62°; C7-C8-C9-N10 59°; C8-C9-N10-H36 171°; C8-C12-C13-N14 -63°; C12-C13-N14-C15 91°; C2 on C5 equatorial; C9 on C8 axial; C13 on C12 axial", "energy_above_the_lowest_kj_per_mol": 3.4}
{"conformer": "4", "shape": "C1-C2-C5-C6 -59°; C7-C8-C9-N10 51°; C8-C9-N10-H36 12°; C8-C12-C13-N14 -63°; C12-C13-N14-C15 173°; C2 on C5 equatorial; C9 on C8 axial; C13 on C12 axial", "energy_above_the_lowest_kj_per_mol": 4.3}
{"conformer": "5", "shape": "C1-C2-C5-C6 -52°; C7-C8-C9-N10 -172°; C8-C9-N10-H36 -176°; C8-C12-C13-N14 -167°; C12-C13-N14-C15 82°; C2 on C5 equatorial; C9 on C8 axial; C13 on C12 axial", "energy_above_the_lowest_kj_per_mol": 5.0}